Computed proton affinities (gas phase, 298.15 K, machine-learned potential, ±2 kJ/mol)

**CSCOCOC(F)(F)F**

ion formed,atom,proton affinity (kJ/mol)
C[SH+]COCOC(F)(F)F,S,809.9
CSC[OH+]COC(F)(F)F,O,772.3

**N#Cc1ccc(C(Cl)CCC2CC2)cc1**

ion formed,atom,proton affinity (kJ/mol)
[NH+]#Cc1ccc(C(Cl)CCC2CC2)cc1,N,818.9

**COC(=O)COc1cccc(C(=O)OC)c1**

ion formed,atom,proton affinity (kJ/mol)
COC(=O)COc1cccc(C(=[OH+])OC)c1,O,864.2
COC(=O)c1cccc(OCC(=[OH+])OC)c1,O,844.3
COC(=O)C[OH+]c1cccc(C(=O)OC)c1,O,818.8
COC(=O)COc1cccc(C(=O)[OH+]C)c1,O,787.2
COC(=O)c1cccc(OCC(=O)[OH+]C)c1,O,762.0

**Nc1nc(=O)[nH]cc1Br**

ion formed,atom,proton affinity (kJ/mol)
Nc1[nH+]c(=O)[nH]cc1Br,N,934.2
[NH3+]c1nc(=O)[nH]cc1Br,N,809.0